## Enthalpies of homolysis (calculated, gas phase, 298.15 K, some bonds left out, ±2 kJ/mol)

### C#Cc1csc(OC)n1

| bond | radicals formed | enthalpy of homolysis (kJ/mol) |
| --- | --- | --- |
| C-O | C#Cc1csc([O])n1 + methyl radical ([CH3]) | 247.7 |
| C-H | C#Cc1csc(O[CH2])n1 + hydrogen atom ([H]) | 417.1 |
| C-O | C#Cc1cs[c]n1 + methoxy radical (C[O]) | 438.3 |
| C-H | C#Cc1[c]sc(OC)n1 + hydrogen atom ([H]) | 499.3 |
| C-H | [C]#Cc1csc(OC)n1 + hydrogen atom ([H]) | 539.2 |
| C-C | [C]#C + COc1n[c]cs1 | 587.8 |

### NC(=O)N1CCN(Cl)CC1

| bond | radicals formed | enthalpy of homolysis (kJ/mol) |
| --- | --- | --- |
| Cl-N | NC(=O)N1CC[N]CC1 + chlorine atom ([Cl]) | 244.1 |
| C-N | N[C]=O + ClN1CC[N]CC1 | 373.8 |
| C-H | NC(=O)N1[CH]CN(Cl)CC1 + hydrogen atom ([H]) | 387.5 |
| C-N | amino radical ([NH2]) + O=[C]N1CCN(Cl)CC1 | 397.7 |
| N-H | [NH]C(=O)N1CCN(Cl)CC1 + hydrogen atom ([H]) | 446.8 |